## Geometry (computed, gas phase, Å, at the energy minimum)

26
C9H13N3O
C -1.8602 -2.2436 0.6463
H -0.7495 0.5214 -2.3800
N -3.9182 1.1537 -0.5990
C -1.6533 2.2587 -1.3310
H 2.3831 -0.5929 2.3897
N 1.3980 0.0472 -0.8332
H 0.4990 1.6436 0.1862
H -2.2165 -3.2126 0.3110
H 1.1900 -0.5635 -1.6129
H -2.5170 -1.4755 0.2362
C -0.6191 1.1882 -1.5363
C 0.3969 1.0112 -0.6889
C 2.3777 -0.0846 1.4324
H -1.3401 2.9484 -0.5475
H 2.1853 -1.6442 -0.0023
C -2.9350 1.6648 -0.9299
H 3.0684 1.5559 0.3168
H 3.6032 1.4859 2.0917
C 3.0490 1.0523 1.2726
H -0.0251 -0.8298 1.7020
C -0.4727 -2.0214 0.1085
N 0.3711 -1.3046 0.9090
H -1.8184 2.8453 -2.2350
H -1.8977 -2.1905 1.7324
C 1.6128 -0.7838 0.3445
O -0.1115 -2.4295 -0.9835
SMILES: C=C[C@H](N/C=C/CC#N)NC(C)=O